## Vibrations (calculated, gas phase, harmonic)

### C[S@](=O)[C@H](F)CC1CC1, C6H11FOS

Vibrational wavenumbers, cm⁻¹: 66, 74, 96, 158, 176, 214, 264, 288, 312, 356, 376, 407, 618, 700, 729, 784, 823, 848, 871, 942, 952, 972, 995, 1012, 1056, 1088, 1103, 1106, 1143, 1180, 1206, 1226, 1248, 1305, 1327, 1344, 1360, 1437, 1458, 1468, 1474, 1480, 1521, 3038, 3044, 3066, 3089, 3143, 3148, 3153, 3161, 3175, 3231, 3243
Zero-point energy: 103.0 kcal/mol
Entropy at 298.15 K (vibrations below 60 cm^-1 counted as 60): 417.7 J/(mol K)
Rotational constants (GHz): 2.309, 0.977, 0.792

### C[S@](=O)[C@H](F)CCO, C4H9FO2S

Vibrational wavenumbers, cm⁻¹: 52, 90, 176, 192, 201, 241, 284, 301, 361, 386, 429, 520, 683, 698, 738, 886, 903, 959, 976, 1051, 1067, 1074, 1114, 1133, 1205, 1254, 1308, 1330, 1341, 1392, 1411, 1458, 1467, 1470, 1482, 1511, 3006, 3042, 3050, 3053, 3100, 3102, 3158, 3170, 3663
Zero-point energy: 85.0 kcal/mol
Entropy at 298.15 K (vibrations below 60 cm^-1 counted as 60): 396.9 J/(mol K)
Rotational constants (GHz): 2.398, 1.405, 0.957

### C[S@](=O)[C@H](F)CCl, C3H6ClFOS

Vibrational wavenumbers, cm⁻¹: 67, 85, 142, 196, 208, 261, 326, 354, 361, 484, 697, 775, 814, 877, 951, 970, 1048, 1110, 1138, 1211, 1238, 1318, 1335, 1382, 1457, 1472, 1476, 3049, 3081, 3095, 3158, 3164, 3165
Zero-point energy: 57.8 kcal/mol
Entropy at 298.15 K (vibrations below 60 cm^-1 counted as 60): 386.4 J/(mol K)
Rotational constants (GHz): 3.615, 0.962, 0.815

### C[S@](=O)[C@H](F)Cc1ccc(C#N)cc1, C10H10FNOS

Vibrational wavenumbers, cm⁻¹: 34, 48, 54, 86, 117, 142, 173, 211, 246, 259, 284, 339, 371, 380, 409, 414, 439, 547, 549, 612, 655, 671, 707, 736, 790, 831, 858, 875, 892, 950, 977, 986, 995, 1012, 1043, 1091, 1103, 1132, 1202, 1206, 1219, 1235, 1276, 1321, 1325, 1339, 1354, 1381, 1447, 1457, 1473, 1474, 1549, 1613, 1662, 2281, 3045, 3056, 3070, 3115, 3153, 3162, 3187, 3191, 3210, 3211
Zero-point energy: 113.3 kcal/mol
Entropy at 298.15 K (vibrations below 60 cm^-1 counted as 60): 491.2 J/(mol K)
Rotational constants (GHz): 1.306, 0.319, 0.297